Computed geometry (gas phase, Å, at the energy minimum)

25
C8H14ClNO
H -1.5949 1.0155 -1.7767
C -1.7727 -1.2885 0.8040
H 3.7868 1.3462 0.7438
O 2.9141 -0.0845 -1.1452
H 0.7969 -1.4285 -0.1690
H -0.9639 -2.6731 -1.4379
C -1.9721 0.5887 -0.8489
C 2.2043 0.5930 -0.4420
H -2.8416 -1.4903 0.7341
H 0.9079 1.9106 1.6431
C 2.7460 1.5950 0.5518
H -1.1544 -1.3547 -2.5997
H 2.7090 2.5784 0.0747
H -1.8192 1.3225 -0.0589
C -1.2660 -0.7185 -0.5241
C 1.9476 1.6650 1.8346
C -1.4958 -1.7427 -1.6403
H -1.2659 -2.2218 1.0520
H -3.0424 0.4109 -0.9553
Cl 1.9530 0.0827 2.6724
C 0.2162 -0.5286 -0.3984
H -2.5589 -1.9700 -1.7188
H -1.6069 -0.5844 1.6194
H 2.3749 2.3834 2.5263
N 0.7978 0.5934 -0.5407
SMILES: CC(C)(C)/C=N/C(=O)CCCl

31
C13H15NO2
C 4.0806 0.1423 -2.0887
O 0.8908 -0.2529 0.5330
C 1.9747 -0.1749 -0.2926
O -0.8057 -2.0795 2.9281
H -1.4058 0.5424 -1.3398
H 3.1392 -1.7939 0.5307
C 4.1286 -0.8462 -1.1185
C 0.9396 -1.2097 1.5687
C 3.0803 -1.0148 -0.2135
H 1.0497 1.4668 -1.2987
C -1.6636 0.7304 1.8674
H -1.9535 1.7517 2.1163
H -4.4963 -0.4978 0.8679
C -3.8630 0.3220 0.5399
H -2.0569 1.9621 -0.4925
H -4.1820 1.2419 1.0312
H 4.8972 0.2639 -2.7848
H 4.9855 -1.5020 -1.0550
C 1.9185 0.8249 -1.2643
C -3.6544 0.5433 -0.9731
H -4.2644 1.2950 -1.4670
H -2.0570 -0.9128 0.5632
C 2.9671 0.9790 -2.1554
H -3.7284 -0.3939 -1.5219
C -2.3315 0.1351 0.6805
H 2.9175 1.7563 -2.9046
H 0.9928 -2.2265 1.1781
C -0.3286 -1.1049 2.3961
H 1.7964 -1.0320 2.2263
C -2.1827 0.8924 -0.6653
N -0.7847 0.1920 2.6084
SMILES: O=C(COc1ccccc1)/N=C\C1CCC1

14
C3H7BrN2O
Br -2.7561 0.0825 -1.6196
H 1.3507 0.1312 1.9307
H -1.0780 1.8732 -1.9922
H -0.8107 -1.1400 -0.5579
H 0.4689 -1.1993 2.2927
H 1.0977 -2.2013 0.2032
H 2.0141 -0.7275 -0.1306
C 1.1372 -1.1283 0.3718
H -1.8469 2.0481 -0.4066
N -0.0429 -0.5566 -0.2741
C -1.3814 1.3495 -1.0926
C -0.1435 0.7729 -0.4319
N 1.2728 -0.8654 1.7797
O 0.7181 1.5609 -0.0727
SMILES: NCNC(=O)CBr

20
C6H5F3N2O3S
O -1.3716 3.2596 1.0212
H -0.3224 3.7166 -1.3356
C 0.2996 -1.3675 -0.3045
C -0.9204 0.3725 0.7485
F 0.3790 -4.7930 -0.7338
S -0.0082 2.9638 0.7307
C 0.0576 1.2390 0.2926
C -0.7992 -0.9796 0.4437
O 0.5900 -2.6552 -0.7106
C 1.2251 -0.4166 -0.7305
N 1.1092 0.8719 -0.4374
H -1.7541 0.7485 1.3214
C -0.1555 -3.6894 -0.2598
H 1.3127 3.5446 -0.9517
F -0.1736 -3.7563 1.0689
F -1.4199 -3.6168 -0.6739
O 1.0325 3.1908 1.6723
H 2.0740 -0.7270 -1.3242
H -1.5417 -1.6838 0.7821
N 0.3869 3.7779 -0.6196
SMILES: NS(=O)(=O)c1ccc(OC(F)(F)F)cn1